# Electron affinities of radicals (computed, isolated molecules, 298.15 K, ±1.9 kJ/mol)

radical	anion	electron affinity (kJ/mol)
OCC=C[S]	OCC=C[S-]	246.9
CCC(CC(C)C)=N[O]	CCC(CC(C)C)=N[O-]	144.8
CCOC(=O)[C](O)SC	CCOC(=O)[C-](O)SC	149.0
CSC[N]CC(=O)O	CSC[N-]CC(=O)O	237.7
CSCN[CH]C(=O)O	CSCN[CH-]C(=O)O	135.9
CC(O)[C](O)C(N)=O	CC(O)[C-](O)C(N)=O	126.4
CC(O)C([O])C(N)=O	CC(O)C([O-])C(N)=O	290.0
CC(O)C(O)C([NH])=O	CC(O)C(O)C([NH-])=O	338.1
CC(C)([NH])C1CCCN1	CC(C)([NH-])C1CCCN1	115.3
CC(C)(N)C1CCC[N]1	CC(C)(N)C1CCC[N-]1	97.2
[O]B(O)c1cccnc1	[O-]B(O)c1cccnc1	339.4
COC([O])CC(C)=O	COC([O-])CC(C)=O	272.0
COC(O)[CH]C(C)=O	COC(O)[CH-]C(C)=O	244.5
[CH2]C(=O)CC(O)OC	[CH2-]C(=O)CC(O)OC	227.1
[NH]Cc1cnc(S)nc1	[NH-]Cc1cnc(S)nc1	142.5
NCc1cnc([S])nc1	NCc1cnc([S-])nc1	271.1